## Reaction energies, calculated (gas phase, 298.15 K, from a machine-learned potential, ±0.9 kcal/mol)

reaction: type, ΔH (kcal/mol), ΔG (kcal/mol)
COC(=O)c1cccc2cc(C(C)C)[nH]c12 + ClCl ⇌ COC(=O)c1cccc2c(Cl)c(C(C)C)[nH]c12 + Cl: chlorination of the aromatic ring, -28.1, -27.8
COC(=O)c1cccc2cc(C(C)C)[nH]c12 + O[N+](=O)[O-] ⇌ COC(=O)c1cccc2c([N+](=O)[O-])c(C(C)C)[nH]c12 + O: nitration of the aromatic ring with nitric acid, -32.0, -30.0
COC(=O)c1cccc2cc(C(C)C)[nH]c12 + ClCl ⇌ COC(=O)c1cccc2cc(C(C)(C)Cl)[nH]c12 + Cl: chlorination of a saturated carbon, -31.8, -30.7
COC(=O)c1cccc2cc(C(C)C)[nH]c12 + ClCl ⇌ CC(C)c1cc2cccc(C(=O)OCCl)c2[nH]1 + Cl: chlorination of a saturated carbon, -28.2, -27.3
COC(=O)c1cccc2cc(C(F)(F)F)[nH]c12 + ClCl ⇌ COC(=O)c1c(Cl)ccc2cc(C(F)(F)F)[nH]c12 + Cl: chlorination of the aromatic ring, -23.7, -22.9
COC(=O)c1cccc2cc(C(F)(F)F)[nH]c12 + C ⇌ COC(=O)c1cccc2cc(C)[nH]c12 + FC(F)F: exchange of groups with methane, 2.1, 0.0
COC(=O)c1cccc2cc(C(F)(F)F)[nH]c12 + O[N+](=O)[O-] ⇌ COC(=O)c1ccc([N+](=O)[O-])c2cc(C(F)(F)F)[nH]c12 + O: nitration of the aromatic ring with nitric acid, -28.8, -27.2
COC(=O)c1cccc2cc(C(F)(F)F)[nH]c12 + ClCl ⇌ COC(=O)c1cc(Cl)cc2cc(C(F)(F)F)[nH]c12 + Cl: chlorination of the aromatic ring, -28.3, -27.9
COC(=O)c1cccc2cc(C3CC3)[nH]c12 + O ⇌ CO + O=C(O)c1cccc2cc(C3CC3)[nH]c12: hydrolysis of the C(=O)-O bond, 4.8, 3.6
COC(=O)c1cccc2cc(C3CC3)[nH]c12 + [H][H] ⇌ CCCc1cc2cccc(C(=O)OC)c2[nH]1: opening of the three-membered ring with hydrogen, -36.3, -28.4
COC(=O)c1cccc2cc(C3CC3)[nH]c12 + [H][H] ⇌ COC(=O)c1cccc2cc(C(C)C)[nH]c12: opening of the three-membered ring with hydrogen, -37.4, -29.3
COC(=O)c1cccc2cc(C3CC3)[nH]c12 + ClCl ⇌ COC(=O)c1ccc(Cl)c2cc(C3CC3)[nH]c12 + Cl: chlorination of the aromatic ring, -30.5, -29.9
COC(=O)c1cccc2cc(C=O)[nH]c12 + O[N+](=O)[O-] ⇌ COC(=O)c1ccc([N+](=O)[O-])c2cc(C=O)[nH]c12 + O: nitration of the aromatic ring with nitric acid, -29.0, -27.5
COC(=O)c1cccc2cc(C=O)[nH]c12 + C ⇌ C=O + COC(=O)c1cccc2cc(C)[nH]c12: exchange of groups with methane, 12.5, 10.8
COC(=O)c1cccc2cc(C=O)[nH]c12 + CO ⇌ COC(=O)c1cccc2cc(C(O)OC)[nH]c12: addition of methanol to the carbonyl group, -7.6, 5.0
COC(=O)c1cccc2cc(C=O)[nH]c12 + NO ⇌ COC(=O)c1cccc2cc(C=NO)[nH]c12 + O: oxime formation, -12.7, -11.1
COC(=O)c1cccc2cc(CO)[nH]c12 + ClCl ⇌ O=C(OCCl)c1cccc2cc(CO)[nH]c12 + Cl: chlorination of a saturated carbon, -26.7, -26.0
COC(=O)c1cccc2cc(CO)[nH]c12 + C ⇌ COC=O + Cc1cccc2cc(CO)[nH]c12: exchange of groups with methane, 14.4, 11.6
COC(=O)c1cccc2cc(CO)[nH]c12 + O ⇌ CO + O=C(O)c1cccc2cc(CO)[nH]c12: hydrolysis of the C(=O)-O bond, 4.9, 3.7
COC(=O)c1cccc2cc(CO)[nH]c12 + O[N+](=O)[O-] ⇌ COC(=O)c1cc([N+](=O)[O-])cc2cc(CO)[nH]c12 + O: nitration of the aromatic ring with nitric acid, -31.5, -30.1
COC(=O)c1cccc2cc(F)[nH]c12 + ClCl ⇌ COC(=O)c1c(Cl)ccc2cc(F)[nH]c12 + Cl: chlorination of the aromatic ring, -23.7, -23.0
COC(=O)c1cccc2cc(F)[nH]c12 + O ⇌ CO + O=C(O)c1cccc2cc(F)[nH]c12: hydrolysis of the C(=O)-O bond, 5.0, 3.8
COC(=O)c1cccc2cc(F)[nH]c12 + ClCl ⇌ COC(=O)c1cccc2c(Cl)c(F)[nH]c12 + Cl: chlorination of the aromatic ring, -25.2, -24.8
COC(=O)c1cccc2cc(F)[nH]c12 + ClCl ⇌ O=C(OCCl)c1cccc2cc(F)[nH]c12 + Cl: chlorination of a saturated carbon, -28.0, -27.0